# Computed torsional profiles (isolated molecules, the rest relaxed at each angle, atoms numbered as in the SMILES, hydrogens last, ±0.1 kcal/mol)

## CSCc1ccccc1

C1-S2-C3-C4 angle (degrees): energy (kcal/mol)
- 0: 3.2
- 15: 2.7
- 30: 1.5
- 45: 0.4
- 60: 0.0
- 75: 0.4
- 90: 1.6
- 105: 2.8
- 120: 3.4
- 135: 3.0
- 150: 2.2
- 165: 1.4
- 180: 1.1
- 195: 1.4
- 210: 2.2
- 225: 3.0
- 240: 3.4
- 255: 2.8
- 270: 1.6
- 285: 0.4
- 300: 0.0
- 315: 0.4
- 330: 1.5
- 345: 2.7

## [SiH3]OCc1ccncc1

O2-C3-C4-C5 angle (degrees): energy (kcal/mol)
- 0: 0.0
- 15: 0.1
- 30: 0.3
- 45: 0.7
- 60: 1.0
- 75: 1.2
- 90: 1.2
- 105: 1.2
- 120: 1.0
- 135: 0.7
- 150: 0.4
- 165: 0.1
- 180: 0.0
- 195: 0.1
- 210: 0.4
- 225: 0.7
- 240: 1.0
- 255: 1.2
- 270: 1.2
- 285: 1.2
- 300: 1.0
- 315: 0.7
- 330: 0.3
- 345: 0.1

## CC[C@@H]1N[C@@H]1C1CC1

C1-C2-C3-N4 angle (degrees): energy (kcal/mol)
- 0: 3.7
- 15: 3.7
- 30: 3.5
- 45: 3.6
- 60: 4.2
- 75: 5.0
- 90: 5.3
- 105: 4.3
- 120: 2.4
- 135: 0.9
- 150: 0.1
- 165: 0.2
- 180: 0.7
- 195: 1.5
- 210: 2.1
- 225: 2.1
- 240: 1.7
- 255: 0.9
- 270: 0.2
- 285: 0.0
- 300: 0.4
- 315: 1.3
- 330: 2.4
- 345: 3.3

## C1=CN([C@@H]2CO2)CC1

C2-N3-C4-C5 angle (degrees): energy (kcal/mol)
- 0: 3.3
- 15: 2.2
- 30: 1.8
- 45: 2.1
- 60: 3.1
- 75: 4.2
- 90: 4.9
- 105: 4.6
- 120: 2.9
- 135: 1.0
- 150: 0.0
- 165: 0.1
- 180: 1.0
- 195: 2.5
- 210: 4.0
- 225: 4.3
- 240: 3.1
- 255: 2.0
- 270: 1.4
- 285: 1.3
- 300: 1.8
- 315: 2.6
- 330: 3.4
- 345: 4.0